Calculated positions (Å) and forces (meV/Å, ±9), one bond to hydrogen stretched or pressed. Atoms in the order of the SMILES, hydrogens last

molecule	bond	relaxed length (Å)	length (Å)	force on H, away from its neighbour (meV/Å)	energy above the relaxed shape (meV)
COCCN(C=O)CCN	C3–H15	1.096	1.315	-3676	497
CCCO[SiH2]c1ccc(N)cc1	Si5–H21	1.473	1.620	-1965	161
Cc1ccc(/C=C\C=C\F)cc1	C1–H15	1.089	1.306	-3982	533
C=C(C)/C=C\[C@H](O)F	C4–H14	1.085	0.999	3801	151
C/N=C(\O)CC(C)(C)C	C8–H19	1.091	0.960	6359	366
C=CNC(=O)NC	C1–H8	1.081	1.190	-2791	168
C=C[C@@H](CCl)C[C@H](C=C)CF	C6–H18	1.094	1.313	-3799	510

## COCCN(C=O)CCN

atom	x (Å)	y (Å)	z (Å)	Fx (meV/Å)	Fy (meV/Å)	Fz (meV/Å)
C1	-1.764	-0.269	-2.294	-5	-29	-52
O2	-1.228	0.114	-1.046	-238	-244	273
C3	-1.561	-0.806	-0.029	-2989	166	161
C4	-0.914	-0.362	1.264	-209	12	81
N5	0.540	-0.380	1.221	-16	-1	-39
C6	1.159	-1.581	1.252	25	-24	4
O7	0.584	-2.655	1.258	-4	-1	-8
C8	1.287	0.860	1.313	45	-14	-32
C9	1.187	1.737	0.066	-8	19	7
N10	1.654	1.126	-1.164	-38	1	-2
H11	-1.450	0.473	-3.021	18	8	-5
H12	-2.856	-0.303	-2.259	16	9	41
H13	-1.392	-1.253	-2.594	-5	10	5
H14	-1.216	-1.810	-0.291	-238	-6	-2
H15	-2.865	-0.845	0.137	3650	63	-439
H16	-1.249	-1.030	2.059	0	10	-20
H17	-1.228	0.653	1.499	-3	15	10
H18	2.256	-1.498	1.270	-11	6	3
H19	0.947	1.421	2.188	-13	12	16
H20	2.333	0.595	1.483	-26	2	3
H21	0.152	2.038	-0.088	5	-3	3
H22	1.761	2.647	0.255	2	-9	-1
H23	1.051	0.345	-1.389	21	10	-7
H24	2.597	0.777	-1.063	19	-13	0

## CCCO[SiH2]c1ccc(N)cc1

atom	x (Å)	y (Å)	z (Å)	Fx (meV/Å)	Fy (meV/Å)	Fz (meV/Å)
C1	-2.178	1.785	1.724	-12	22	26
C2	-1.267	2.932	1.314	-12	-15	-11
C3	0.011	2.447	0.665	7	19	-36
O4	0.754	1.680	1.605	82	-83	44
Si5	1.898	0.603	1.140	541	-703	1550
C6	1.196	-0.651	-0.027	-4	-13	24
C7	1.805	-0.935	-1.255	13	15	32
C8	1.275	-1.868	-2.135	-1	3	-6
C9	0.099	-2.549	-1.814	-16	-19	-12
N10	-0.475	-3.439	-2.718	11	25	27
C11	-0.529	-2.272	-0.596	-10	4	-11
C12	0.015	-1.342	0.276	-22	-3	22
H13	-2.466	1.190	0.857	6	-11	-7
H14	-1.671	1.130	2.432	-5	3	-9
H15	-3.088	2.154	2.197	9	-6	-10
H16	-1.779	3.587	0.606	6	-4	6
H17	-1.007	3.537	2.183	2	1	9
H18	-0.227	1.837	-0.214	2	2	11
H19	0.618	3.294	0.336	-4	-4	-4
H20	3.024	1.268	0.440	-2	-25	51
H21	2.417	-0.054	2.527	-628	799	-1682
H22	2.714	-0.416	-1.533	7	-1	-5
H23	1.764	-2.065	-3.081	-2	3	5
H24	-1.080	-4.127	-2.304	-2	-5	1
H25	0.170	-3.851	-3.370	6	-7	-11
H26	-1.447	-2.787	-0.341	12	5	0
H27	-0.499	-1.147	1.210	16	-4	-6

## Cc1ccc(/C=C\C=C\F)cc1

atom	x (Å)	y (Å)	z (Å)	Fx (meV/Å)	Fy (meV/Å)	Fz (meV/Å)
C1	1.329	3.619	0.589	2663	554	1997
C2	1.106	2.144	0.416	210	-6	200
C3	0.319	1.659	-0.629	-6	63	-30
C4	0.084	0.300	-0.782	20	-25	37
C5	0.627	-0.627	0.115	-16	30	-30
C6	0.411	-2.074	-0.015	18	4	14
C7	-0.730	-2.699	-0.357	-37	-17	-14
C8	-2.019	-2.075	-0.591	43	-4	11
C9	-3.061	-2.788	-1.013	-28	-45	-13
F10	-4.265	-2.228	-1.199	2	6	-3
C11	1.442	-0.143	1.142	-6	1	10
C12	1.670	1.219	1.294	-16	-15	-6
H13	0.456	4.091	1.041	143	46	143
H14	1.506	4.104	-0.369	165	46	84
H15	2.355	3.853	1.363	-3133	-686	-2360
H16	-0.104	2.355	-1.342	-5	0	-8
H17	-0.498	-0.050	-1.623	-9	3	-11
H18	1.266	-2.697	0.218	8	-5	-2
H19	-0.706	-3.781	-0.427	0	12	2
H20	-2.156	-1.021	-0.393	-1	5	1
H21	-3.053	-3.844	-1.244	1	26	7
H22	1.893	-0.843	1.833	2	3	-2
H23	2.300	1.568	2.102	-12	4	-25

## C=C(C)/C=C\[C@H](O)F

atom	x (Å)	y (Å)	z (Å)	Fx (meV/Å)	Fy (meV/Å)	Fz (meV/Å)
C1	-0.118	1.012	1.407	-9	2	40
C2	0.833	0.523	0.602	-48	-21	54
C3	2.189	0.129	1.115	-13	11	-12
C4	0.639	0.381	-0.850	-2822	-1013	2035
C5	-0.437	-0.104	-1.478	-66	-32	81
C6	-1.647	-0.647	-0.802	6	36	-37
O7	-2.157	-1.660	-1.588	-24	-19	-9
F8	-2.613	0.357	-0.684	-3	-1	2
H9	-1.072	1.339	1.019	-3	1	0
H10	0.058	1.115	2.469	2	7	-9
H11	2.281	0.328	2.180	-1	-10	-14
H12	2.377	-0.931	0.938	4	6	4
H13	2.970	0.683	0.591	7	-2	7
H14	1.415	0.656	-1.415	2952	1048	-2153
H15	-0.461	-0.154	-2.559	6	0	-6
H16	-1.446	-0.973	0.217	9	-4	23
H17	-2.878	-2.079	-1.114	3	-5	-5

## C/N=C(\O)CC(C)(C)C

atom	x (Å)	y (Å)	z (Å)	Fx (meV/Å)	Fy (meV/Å)	Fz (meV/Å)
C1	-0.402	-0.426	3.332	4	-15	-13
N2	-0.127	0.365	2.144	6	-9	-7
C3	0.623	-0.149	1.259	-20	19	32
O4	1.208	-1.380	1.329	7	-6	-13
C5	0.961	0.559	-0.014	32	-7	-33
C6	-0.017	0.298	-1.179	9	-152	-45
C7	-1.388	0.888	-0.862	-12	23	-37
C8	0.553	0.987	-2.416	-681	-5897	-1000
C9	-0.153	-1.197	-1.455	-38	0	55
H10	0.510	-0.657	3.892	-4	4	-2
H11	-0.909	-1.368	3.094	5	8	1
H12	-1.056	0.138	3.990	-1	5	8
H13	0.946	-1.808	2.149	-4	1	8
H14	1.963	0.248	-0.320	-17	7	9
H15	0.978	1.627	0.196	2	10	9
H16	-2.072	0.709	-1.693	4	4	9
H17	-1.813	0.447	0.038	1	-1	14
H18	-1.320	1.966	-0.702	-5	-7	6
H19	0.664	1.929	-2.265	720	6232	1038
H20	-0.117	0.859	-3.266	-3	-107	-12
H21	1.525	0.570	-2.685	-24	-107	-15
H22	0.820	-1.653	-1.642	15	-3	-5
H23	-0.610	-1.718	-0.614	1	-8	-8
H24	-0.781	-1.358	-2.332	2	7	-1

## C=CNC(=O)NC

atom	x (Å)	y (Å)	z (Å)	Fx (meV/Å)	Fy (meV/Å)	Fz (meV/Å)
C1	-2.196	-1.946	1.301	-191	1081	2314
C2	-1.376	-1.459	0.368	7	79	110
N3	-0.573	-0.338	0.539	-3	-7	-27
C4	0.346	0.047	-0.417	23	12	2
O5	0.510	-0.555	-1.458	-9	-19	-20
N6	1.076	1.156	-0.069	-20	4	21
C7	1.939	1.747	-1.074	19	6	-6
H8	-2.293	-1.452	2.379	232	-1149	-2533
H9	-2.795	-2.815	1.084	-25	17	98
H10	-1.274	-1.901	-0.611	-16	-13	19
H11	-0.546	0.097	1.443	-14	-7	27
H12	0.656	1.786	0.591	8	-3	1
H13	1.377	2.189	-1.897	-6	5	-4
H14	2.551	2.509	-0.601	-7	3	3
H15	2.586	0.977	-1.481	3	-11	-5

## C=C[C@@H](CCl)C[C@H](C=C)CF

atom	x (Å)	y (Å)	z (Å)	Fx (meV/Å)	Fy (meV/Å)	Fz (meV/Å)
C1	2.863	0.045	-0.598	-41	-5	-9
C2	1.705	-0.543	-0.899	55	36	17
C3	0.463	0.187	-1.320	-77	-269	-13
C4	0.199	-0.146	-2.784	25	-17	-35
Cl5	-1.182	0.771	-3.451	0	0	8
C6	-0.730	-0.199	-0.443	-514	-3078	-359
C7	-0.532	0.054	1.056	-21	-256	-37
C8	-1.752	-0.380	1.813	-30	4	6
C9	-1.770	-1.377	2.696	15	15	0
C10	-0.205	1.507	1.349	11	27	-27
F11	-1.194	2.335	0.829	-2	10	-6
H12	2.970	1.121	-0.638	6	13	0
H13	3.729	-0.530	-0.306	7	-8	-1
H14	1.627	-1.625	-0.847	-12	-12	-2
H15	0.641	1.263	-1.255	-43	9	35
H16	1.061	0.106	-3.396	-13	6	7
H17	-0.034	-1.202	-2.909	3	27	21
H18	-0.978	-1.477	-0.610	700	3706	458
H19	-1.612	0.344	-0.782	-52	-204	-41
H20	0.325	-0.526	1.414	-13	15	-7
H21	-2.666	0.163	1.595	9	-1	1
H22	-2.678	-1.659	3.208	-1	0	5
H23	-0.873	-1.937	2.929	-3	-1	-4
H24	-0.162	1.684	2.424	-3	-17	-12
H25	0.741	1.804	0.899	-8	1	-1